## Isomers of C14H19NO2, calculated (isolated molecules, 298.15 K, ±1.1 kJ/mol)

{"isomer": "CC(=O)[C@]1(C)CCCC[C@H]1Oc1ccncc1", "delta_h_relative_to_the_lowest_isomer_listed_kj_per_mol": 0}
{"isomer": "CC(=O)[C@]1(C)CCCC[C@@H]1Oc1ccncc1", "delta_h_relative_to_the_lowest_isomer_listed_kj_per_mol": 3}